Vibrations (calculated, gas phase, harmonic):

O=[N+]([O-])/C=C\C=C\B(O)O, C4H6BNO4

Harmonic vibrations (cm^-1): 28, 34, 78, 121, 134, 209, 296, 336, 378, 447, 506, 510, 578, 625, 646, 708, 781, 826, 854, 880, 936, 984, 1012, 1035, 1037, 1110, 1218, 1288, 1321, 1370, 1377, 1410, 1442, 1579, 1642, 1688, 3140, 3163, 3212, 3258, 3855, 3890
Zero-point energy: 71.4 kcal/mol
Entropy at 298.15 K (vibrations below 60 cm^-1 counted as 60): 421.7 J/(mol K)
Rotational constants (GHz): 4.018, 0.489, 0.436

CN(C)[C@@]1(CCC[C@@H]2CC[C@@H]3CCC[C@@H]23)C[C@H]2CCO[C@H]21, C19H33NO

Harmonic vibrations (cm^-1): 13, 28, 35, 59, 88, 90, 108, 121, 135, 154, 163, 179, 183, 244, 254, 261, 270, 277, 291, 299, 356, 372, 390, 418, 440, 465, 477, 506, 564, 579, 592, 614, 638, 660, 724, 741, 762, 775, 786, 822, 855, 864, 876, 891, 902, 920, 924, 935, 943, 966, 970, 973, 980, 988, 996, 1016, 1030, 1041, 1052, 1064, 1073, 1076, 1086, 1095, 1118, 1123, 1135, 1140, 1147, 1157, 1163, 1165, 1178, 1193, 1198, 1205, 1209, 1229, 1236, 1243, 1254, 1257, 1265, 1268, 1273, 1283, 1287, 1290, 1303, 1308, 1318, 1319, 1322, 1325, 1329, 1332, 1338, 1347, 1356, 1363, 1368, 1381, 1393, 1404, 1409, 1416, 1441, 1467, 1479, 1486, 1487, 1488, 1490, 1491, 1492, 1500, 1505, 1509, 1512, 1513, 1519, 1527, 1528, 2953, 2957, 2959, 2980, 2998, 3004, 3014, 3031, 3035, 3035, 3037, 3039, 3043, 3050, 3056, 3056, 3060, 3062, 3068, 3072, 3082, 3086, 3086, 3094, 3098, 3105, 3106, 3108, 3113, 3116, 3119, 3123, 3140
Zero-point energy: 311.8 kcal/mol
Entropy at 298.15 K (vibrations below 60 cm^-1 counted as 60): 620.5 J/(mol K)
Rotational constants (GHz): 0.562, 0.145, 0.125

CN(C)[C@@]1(CCC[C@H]2CC[C@@H]3CCC[C@@H]32)C[C@@H]2CCO[C@@H]21, C19H33NO

Harmonic vibrations (cm^-1): 20, 23, 44, 61, 91, 102, 121, 137, 155, 186, 196, 202, 231, 236, 245, 259, 275, 298, 351, 365, 382, 397, 421, 434, 446, 470, 484, 524, 558, 571, 586, 619, 641, 712, 716, 761, 770, 798, 822, 835, 848, 862, 869, 891, 901, 916, 918, 928, 945, 960, 964, 970, 972, 982, 999, 1013, 1020, 1032, 1039, 1050, 1059, 1069, 1070, 1084, 1086, 1105, 1116, 1121, 1133, 1154, 1160, 1164, 1177, 1183, 1193, 1198, 1209, 1218, 1223, 1240, 1246, 1250, 1258, 1262, 1276, 1282, 1294, 1304, 1309, 1310, 1314, 1319, 1327, 1332, 1334, 1338, 1343, 1347, 1350, 1361, 1366, 1371, 1389, 1391, 1395, 1413, 1442, 1469, 1480, 1484, 1489, 1490, 1490, 1493, 1496, 1499, 1501, 1505, 1507, 1512, 1520, 1525, 1533, 2952, 2959, 2979, 3000, 3004, 3018, 3020, 3024, 3031, 3034, 3037, 3045, 3047, 3057, 3059, 3064, 3066, 3078, 3081, 3082, 3085, 3087, 3089, 3090, 3094, 3096, 3102, 3105, 3108, 3118, 3126, 3141, 3148
Zero-point energy: 312.4 kcal/mol
Entropy at 298.15 K (vibrations below 60 cm^-1 counted as 60): 605.2 J/(mol K)
Rotational constants (GHz): 0.603, 0.141, 0.128

CN(C)[C@@]1(CCC[C@H]2CC[C@@H]3CCC[C@@H]32)C[C@H]2CCO[C@H]21, C19H33NO

Harmonic vibrations (cm^-1): 14, 19, 35, 45, 86, 97, 121, 135, 145, 151, 167, 185, 228, 242, 255, 267, 275, 289, 301, 326, 360, 376, 388, 416, 451, 475, 479, 523, 561, 579, 582, 613, 634, 640, 724, 741, 774, 788, 815, 846, 863, 870, 878, 890, 903, 916, 924, 929, 944, 958, 968, 975, 979, 981, 1001, 1028, 1029, 1038, 1049, 1054, 1060, 1071, 1075, 1087, 1118, 1123, 1129, 1134, 1136, 1154, 1164, 1167, 1179, 1195, 1196, 1201, 1205, 1227, 1230, 1241, 1244, 1249, 1258, 1270, 1279, 1284, 1295, 1308, 1309, 1316, 1321, 1322, 1325, 1333, 1336, 1337, 1344, 1347, 1351, 1360, 1367, 1374, 1375, 1392, 1400, 1411, 1441, 1467, 1478, 1486, 1487, 1488, 1491, 1491, 1494, 1495, 1505, 1506, 1510, 1512, 1512, 1528, 1528, 2952, 2956, 2983, 3001, 3013, 3017, 3023, 3026, 3030, 3030, 3033, 3034, 3037, 3041, 3050, 3054, 3057, 3060, 3066, 3072, 3082, 3088, 3092, 3093, 3094, 3097, 3102, 3106, 3108, 3116, 3118, 3123, 3142
Zero-point energy: 312.0 kcal/mol
Entropy at 298.15 K (vibrations below 60 cm^-1 counted as 60): 614.4 J/(mol K)
Rotational constants (GHz): 0.672, 0.118, 0.109